Conformers of CC(=O)c1noc(Cc2c(F)cccc2CNc2ccccn2)n1, computed (isolated molecules, atoms numbered as in the SMILES, hydrogens last, from a machine-learned potential, ±0.4 kJ/mol):

| conformer | shape | relative energy (kJ/mol) |
| --- | --- | --- |
| 1 | C1-C2-C4-N5 3°; O6-C7-C8-C9 97°; C7-C8-C9-C10 -85°; C14-C15-C16-N17 100°; C15-C16-N17-C18 -75°; hydrogen bond N17-H···N24 2.09 Å | 0.00 |
| 2 | C1-C2-C4-N5 -175°; O6-C7-C8-C9 -32°; C7-C8-C9-C10 104°; C14-C15-C16-N17 -109°; C15-C16-N17-C18 -163° | 5.37 |
| 3 | C1-C2-C4-N5 171°; O6-C7-C8-C9 -177°; C7-C8-C9-C10 82°; C14-C15-C16-N17 -112°; C15-C16-N17-C18 -116° | 7.15 |
| 4 | C1-C2-C4-N5 -6°; O6-C7-C8-C9 -72°; C7-C8-C9-C10 119°; C14-C15-C16-N17 134°; C15-C16-N17-C18 -76°; hydrogen bond N17-H···N24 2.28 Å | 10.95 |
| 5 | C1-C2-C4-N5 1°; O6-C7-C8-C9 83°; C7-C8-C9-C10 -99°; C14-C15-C16-N17 -111°; C15-C16-N17-C18 -167° | 11.54 |